Proton affinities of Cn1cnc(C(N)=O)n1 (calculated, isolated molecules, 298.15 K, from a machine-learned potential, ±2 kJ/mol)

ion formed: atom | proton affinity (kJ/mol)
Cn1c[nH+]c(C(N)=O)n1: N | 922
Cn1cnc(C(N)=[OH+])n1: O | 914
Cn1cnc(C(N)=O)[nH+]1: N | 880